Calculated tautomers (gas phase, 298.15 K, from a machine-learned potential, ±2 kJ/mol)

tautomer A,tautomer B,ΔH (A to B) (kJ/mol),ΔG (A to B) (kJ/mol)
CC(O)=NCC#CCF,CC(=O)NCC#CCF,-52,-54
C=C(O)NCC#CCF,CC(=O)NCC#CCF,-103,-108
NCC1=C(O)CCC(=[N+]([O-])O)C1,NCC1CC([N+](=O)[O-])CCC1=O,-72,-70
NCC1CC(=[N+]([O-])O)CCC1=O,NCC1CC([N+](=O)[O-])CCC1=O,-51,-49
NCC1=C(O)CCC([N+](=O)[O-])C1,NCC1CC([N+](=O)[O-])CCC1=O,-23,-22
NCC1CC(=[N+]([O-])O)CC=C1O,NCC1CC([N+](=O)[O-])CCC1=O,-79,-78
CC(C)(C)COC(O)C(=N)C(C)(C)C,CC(C)(C)COC(=O)C(N)C(C)(C)C,-92,-93
CC(C)(C)COC(O)=C(N)C(C)(C)C,CC(C)(C)COC(=O)C(N)C(C)(C)C,-121,-121
C=C(O)OC(COc1ccccc1)SC,CSC(COc1ccccc1)OC(C)=O,-110,-113
N=C(O)CNc1cccc(F)c1,NC(=O)CNc1cccc(F)c1,-51,-51
NC(O)C=Nc1cccc(F)c1,NC(=O)CNc1cccc(F)c1,-92,-92
NC(O)=CNc1cccc(F)c1,NC(=O)CNc1cccc(F)c1,-86,-86